Calculated tautomers (gas phase, 298.15 K, ±0.7 kcal/mol)

tautomer A	tautomer B	ΔH (A to B) (kcal/mol)	ΔG (A to B) (kcal/mol)
C=C(O)Oc1cccc(S(=O)(=O)NCCO)c1	CC(=O)Oc1cccc(S(=O)(=O)NCCO)c1	-26.2	-26.0
C=C(O)Oc1cccc(S(=O)(=O)NCF)c1	CC(=O)Oc1cccc(S(=O)(=O)NCF)c1	-25.2	-25.7
C=C(O)c1cccc(S(=O)(=O)NCBr)c1	CC(=O)c1cccc(S(=O)(=O)NCBr)c1	-15.5	-15.5
C=C(O)c1cccc(S(=O)(=O)NCC(F)(F)F)c1	CC(=O)c1cccc(S(=O)(=O)NCC(F)(F)F)c1	-12.4	-12.9
CC(=O)c1cccc(S(=O)(=O)NC=CO)c1	CC(=O)c1cccc(S(=O)(=O)NCC=O)c1	-4.0	-4.5
C=C(O)c1cccc(S(=O)(=O)NCC=O)c1	CC(=O)c1cccc(S(=O)(=O)NCC=O)c1	-11.9	-12.2
C=C(O)c1cccc(S(=O)(=O)NC=CO)c1	CC(=O)c1cccc(S(=O)(=O)NCC=O)c1	-16.0	-16.9
C=C(O)c1cccc(S(=O)(=O)NCCO)c1	CC(=O)c1cccc(S(=O)(=O)NCCO)c1	-11.3	-12.4